Deprotonation enthalpies (calculated, isolated molecules, 298.15 K, ±0.019 eV)

N=C(O)CC(F)(F)F:

ion formed	atom	deprotonation enthalpy (eV)
N=C([O-])CC(F)(F)F	O	14.701

N=C(O)CC1CO1:

ion formed	atom	deprotonation enthalpy (eV)
N=C([O-])CC1CO1	O	14.937

N=C(O)CS:

ion formed	atom	deprotonation enthalpy (eV)
N=C(O)C[S-]	S	14.603
N=C([O-])CS	O	15.079

N=C(O)C[N+](=O)[O-]:

ion formed	atom	deprotonation enthalpy (eV)
N=C(O)[CH-][N+](=O)[O-]	C	14.129
N=C([O-])C[N+](=O)[O-]	O	14.430